Molecules relaxed and distorted, computed positions (pm). Atoms in the order of the SMILES, hydrogens last

CC=C=CCOC(C)=O:

Relaxed:
19
positions
C 174.4 301.9 -81.7
C 101.1 271.9 46.0
C 21.8 169.3 62.4
C -56.3 65.4 78.9
C -4.7 -65.7 129.7
O -4.6 -166.7 26.7
C -125.1 -219.0 -2.3
C -114.4 -320.6 -111.9
O -227.0 -186.3 53.2
H 149.8 229.0 -158.5
H 148.6 401.2 -118.4
H 282.2 300.1 -65.4
H 114.7 340.1 129.2
H -162.0 71.9 56.4
H 99.1 -57.0 159.8
H -65.3 -101.4 212.8
H -83.1 -271.0 -203.7
H -210.7 -368.2 -126.6
H -38.8 -394.6 -86.9

101 zJ higher:
19
positions
C 176.5 300.2 -78.3
C 104.4 273.9 45.7
C 19.2 168.1 59.1
C -53.2 61.6 80.9
C -6.1 -67.6 128.0
O -1.6 -168.3 25.3
C -124.1 -215.6 -2.0
C -114.5 -322.6 -112.9
O -224.2 -191.9 51.5
H 152.2 229.0 -158.9
H 146.8 396.1 -126.1
H 284.0 300.5 -68.1
H 113.5 335.5 127.8
H -159.3 69.9 67.3
H 99.7 -60.2 160.2
H -67.6 -103.3 215.6
H -83.0 -269.1 -205.4
H -206.5 -371.1 -128.4
H -38.0 -388.4 -93.7

CSC(=O)C(=O)c1ccc([N+](=O)[O-])cc1:

50 zJ higher:
22
positions
C 444.2 92.9 -173.3
S 322.5 194.8 -93.5
C 210.1 70.7 -51.2
O 230.2 -48.8 -63.1
C 87.2 125.4 21.6
O 91.3 241.0 61.1
C -35.2 39.9 40.4
C -128.2 81.8 131.6
C -246.5 16.0 149.9
C -271.5 -98.9 73.4
N -395.0 -178.6 89.7
O -472.4 -133.4 174.7
O -410.7 -273.2 23.6
C -176.3 -145.3 -21.5
C -56.1 -73.5 -35.4
H 402.3 31.2 -249.8
H 520.1 161.0 -215.3
H 493.0 27.2 -96.7
H -107.5 174.2 186.9
H -324.9 44.2 220.2
H -199.2 -233.4 -76.9
H 16.6 -107.8 -106.7

Relaxed:
22
positions
C 446.6 91.8 -170.3
S 321.7 197.1 -95.1
C 211.5 69.1 -47.7
O 231.4 -48.9 -64.7
C 86.5 125.4 22.1
O 91.8 239.1 63.6
C -34.7 40.7 38.8
C -129.9 84.4 131.4
C -247.4 13.6 149.9
C -268.1 -100.2 73.2
N -393.3 -175.5 91.1
O -472.8 -133.8 174.0
O -409.8 -274.7 21.8
C -176.1 -145.6 -19.7
C -57.8 -74.7 -36.4
H 402.3 31.2 -248.7
H 521.7 158.2 -212.1
H 491.2 27.4 -95.2
H -110.3 174.4 187.8
H -322.3 44.7 220.9
H -197.3 -234.4 -77.0
H 15.6 -109.1 -107.4

CC(=O)N[C@H]1C=C1O:

152 zJ higher:
15
positions
C -20.1 241.4 20.6
C -39.0 93.6 26.1
O -108.3 42.8 119.7
N 21.9 22.8 -77.8
C -6.5 -118.5 -85.4
C 111.8 -218.0 -51.6
C 26.6 -200.1 35.0
O -34.8 -224.4 152.1
H 25.1 273.0 117.5
H -120.8 298.0 28.1
H 33.0 273.1 -55.1
H 65.4 74.3 -148.4
H -78.7 -146.3 -155.2
H 200.6 -268.3 -94.8
H -81.7 -144.9 182.2

Relaxed:
15
positions
C -22.6 242.7 23.7
C -38.6 93.0 28.1
O -100.4 39.3 119.8
N 18.8 23.4 -72.5
C 0.5 -119.9 -84.1
C 112.4 -217.6 -54.5
C 21.7 -200.4 36.3
O -31.6 -222.6 154.8
H 27.1 274.9 115.0
H -121.6 287.8 22.1
H 34.3 277.1 -62.4
H 63.2 74.4 -146.8
H -77.6 -145.1 -155.5
H 200.1 -264.2 -94.7
H -85.3 -142.6 170.8